Reaction enthalpies from bond strengths, computed (isolated molecules, 298.15 K, bond dissociation enthalpies in kJ/mol, ±2 kJ/mol):

C=CC([N+](=O)[O-])S(C)=O + S -> C=CC(S)S(C)=O + O=[NH+][O-]: ΔH 4.0 kJ/mol
  broken: C-N in C=CC([N+](=O)[O-])S(C)=O 175.1, S-H in S 380.5
  formed: C-S in C=CC(S)S(C)=O 257.1, N-H in O=[NH+][O-] 294.5

C=CCC(C=C)S(C)=O + ClCl -> Cl + C=CCC(C=C)S(=O)CCl: ΔH -102.9 kJ/mol
  broken: H-C in C=CCC(C=C)S(C)=O 423.6, Cl-Cl in ClCl 242.0
  formed: H-Cl in Cl 431.1, C-Cl in C=CCC(C=C)S(=O)CCl 337.4

C=CC(C#CC)SC#N + O -> CC#CO + C=CCSC#N: ΔH 84.0 kJ/mol
  broken: C-C in C=CC(C#CC)SC#N 447.4, O-H in O 496.4
  formed: C-O in CC#CO 504.0, C-H in C=CCSC#N 355.8